**Conformers, computed (gas phase, atoms numbered as in the SMILES, hydrogens last, machine-learned potential, ±0.4 kJ/mol)**

C1CN[C@@H]2SCN[C@@H]2C1

conformer,shape,energy above the lowest (kJ/mol)
1,S5 on C4 axial; N7 on C8 equatorial,0.0
2,S5 on C4 equatorial; N7 on C8 axial,2.6
3,S5 on C4 axial; N7 on C8 equatorial,10.2
4,differs in other angles,11.1
5,S5 on C4 equatorial; N7 on C8 axial,22.4

C1CN[C@@H]2SCN[C@H]2C1

conformer,shape,energy above the lowest (kJ/mol)
1,S5 on C4 equatorial; N7 on C8 equatorial,0.0
2,S5 on C4 equatorial; N7 on C8 equatorial,12.8
3,differs in other angles,24.5

Cc1ccc([C@@H](O)/C=C/C#N)cc1

conformer,shape,energy above the lowest (kJ/mol)
1,C4-C5-C6-O7 -53°; C5-C6-O7-H20 -48°; C5-C6-C8-C9 -120°,0.0
2,C4-C5-C6-O7 124°; C5-C6-O7-H20 -47°; C5-C6-C8-C9 -120°,0.0
3,C4-C5-C6-O7 -45°; C5-C6-O7-H20 -55°; C5-C6-C8-C9 13°,4.4
4,C4-C5-C6-O7 -46°; C5-C6-O7-H20 -47°; C5-C6-C8-C9 113°,6.4
5,C4-C5-C6-O7 136°; C5-C6-O7-H20 -47°; C5-C6-C8-C9 113°,6.4

NC(=O)C(=O)CCC(=O)c1ccc(Cl)cc1

conformer,shape,energy above the lowest (kJ/mol)
1,H17-N1-C2-O3 -179°; N1-C2-C4-O5 4°; C2-C4-C6-C7 165°; C4-C6-C7-C8 -67°; C6-C7-C8-O9 -3°,0.0
2,H17-N1-C2-O3 177°; N1-C2-C4-O5 13°; C2-C4-C6-C7 42°; C4-C6-C7-C8 45°; C6-C7-C8-O9 -9°,3.2
3,H17-N1-C2-O3 179°; N1-C2-C4-O5 1°; C2-C4-C6-C7 74°; C4-C6-C7-C8 -175°; C6-C7-C8-O9 -99°,4.8
4,H17-N1-C2-O3 179°; N1-C2-C4-O5 1°; C2-C4-C6-C7 179°; C4-C6-C7-C8 180°; C6-C7-C8-O9 1°,4.8

CCCCCCCC1CC1

conformer,shape,energy above the lowest (kJ/mol)
1,C1-C2-C3-C4 180°; C2-C3-C4-C5 -180°; C3-C4-C5-C6 179°; C4-C5-C6-C7 -179°; C5-C6-C7-C8 -64°,0.0
2,C1-C2-C3-C4 -65°; C2-C3-C4-C5 -176°; C3-C4-C5-C6 180°; C4-C5-C6-C7 -180°; C5-C6-C7-C8 178°,0.5
3,C1-C2-C3-C4 175°; C2-C3-C4-C5 59°; C3-C4-C5-C6 56°; C4-C5-C6-C7 59°; C5-C6-C7-C8 175°,2.0
4,C1-C2-C3-C4 -180°; C2-C3-C4-C5 -176°; C3-C4-C5-C6 -65°; C4-C5-C6-C7 -178°; C5-C6-C7-C8 67°,2.3
5,C1-C2-C3-C4 -176°; C2-C3-C4-C5 -66°; C3-C4-C5-C6 -180°; C4-C5-C6-C7 66°; C5-C6-C7-C8 174°,3.1

Oc1cccc(CCCl)c1

conformer,shape,energy above the lowest (kJ/mol)
1,H11-O1-C2-C3 -1°; C5-C6-C7-C8 -91°; C6-C7-C8-Cl9 180°,0.0
2,H11-O1-C2-C3 -180°; C5-C6-C7-C8 87°; C6-C7-C8-Cl9 180°,0.4
3,H11-O1-C2-C3 179°; C5-C6-C7-C8 -85°; C6-C7-C8-Cl9 -69°,1.8
4,H11-O1-C2-C3 1°; C5-C6-C7-C8 97°; C6-C7-C8-Cl9 -68°,2.5

19
Oc1cccc(CCCl)c1 conformer 1, 0.0 kJ/mol
O -2.318 -1.322 1.881
C -1.692 -0.797 0.790
C -2.181 -0.960 -0.501
C -1.495 -0.389 -1.567
C -0.331 0.337 -1.349
C 0.159 0.500 -0.053
C 1.445 1.242 0.190
C 2.613 0.271 0.179
Cl 4.160 1.125 0.452
C -0.527 -0.073 1.014
H -3.111 -1.782 1.596
H -3.092 -1.520 -0.670
H -1.878 -0.507 -2.570
H 0.193 0.786 -2.181
H 1.416 1.754 1.152
H 1.600 1.996 -0.581
H 2.518 -0.470 0.967
H 2.695 -0.235 -0.779
H -0.173 0.044 2.030

19
Oc1cccc(CCCl)c1 conformer 2, 0.4 kJ/mol
O -1.671 1.861 2.220
C -0.970 0.846 1.640
C -1.013 -0.396 2.263
C -0.307 -1.455 1.710
C 0.435 -1.285 0.545
C 0.478 -0.041 -0.080
C 1.234 0.144 -1.367
C 0.345 -0.201 -2.549
Cl 1.218 0.017 -4.093
C -0.232 1.023 0.475
H -1.564 2.657 1.696
H -1.590 -0.511 3.168
H -0.334 -2.421 2.194
H 0.989 -2.115 0.127
H 1.576 1.175 -1.466
H 2.115 -0.497 -1.385
H 0.024 -1.238 -2.511
H -0.530 0.441 -2.587
H -0.200 1.998 -0.000

19
Oc1cccc(CCCl)c1 conformer 3, 1.8 kJ/mol
O 2.201 2.096 -1.322
C 1.065 1.376 -1.095
C -0.113 1.844 -1.666
C -1.290 1.140 -1.459
C -1.299 -0.019 -0.690
C -0.119 -0.487 -0.116
C -0.136 -1.714 0.753
C -0.493 -1.415 2.201
Cl 0.795 -0.487 3.024
C 1.065 0.217 -0.327
H 2.931 1.681 -0.858
H -0.088 2.745 -2.261
H -2.208 1.497 -1.904
H -2.222 -0.563 -0.539
H 0.828 -2.222 0.723
H -0.887 -2.412 0.377
H -1.396 -0.813 2.267
H -0.621 -2.329 2.772
H 1.987 -0.135 0.120

19
Oc1cccc(CCCl)c1 conformer 4, 2.5 kJ/mol
O 1.822 0.980 -2.499
C 1.414 0.291 -1.393
C 2.297 -0.425 -0.593
C 1.810 -1.108 0.515
C 0.457 -1.076 0.828
C -0.427 -0.355 0.026
C -1.889 -0.266 0.368
C -2.246 1.003 1.125
Cl -1.532 1.016 2.763
C 0.059 0.326 -1.087
H 2.769 0.866 -2.604
H 3.352 -0.453 -0.837
H 2.495 -1.665 1.139
H 0.086 -1.601 1.697
H -2.194 -1.130 0.959
H -2.480 -0.269 -0.550
H -1.868 1.886 0.616
H -3.320 1.092 1.259
H -0.605 0.886 -1.731